Enthalpies of isomers, calculated (gas phase, 298.15 K):

C14H14N2O2 (±0.3 kcal/mol)

isomer                               enthalpy above the lowest of these (kcal/mol)
O=C[C@@H]1CCC[C@@H]1Oc1ccc2nnccc2c1  2.7
O=C[C@@H]1CCC[C@H]1Oc1ccc2nnccc2c1   0.0

C11H15F3N2O3 (±0.3 kcal/mol)

isomer                                 enthalpy above the lowest of these (kcal/mol)
CO[C@@H]1NCC[C@@H]1NCc1cocc1OC(F)(F)F  0.6
CO[C@@H]1NCC[C@H]1NCc1cocc1OC(F)(F)F   0.0

C11H8N2O3 (±0.7 kcal/mol)

isomer                             enthalpy above the lowest of these (kcal/mol)
COC(=O)c1cc(C=O)c2ccnnc2c1         9.6
C#Cc1c([N+](=O)[O-])ccc(CCO)c1C#N  100.6
Cc1cc2cc(C(=O)O)c(C=O)cc2nn1       0.0
c1coc(COc2ccc3nocc3c2)n1           47.9

C5H9F2NO2 (±0.5 kcal/mol)

isomer                  enthalpy above the lowest of these (kcal/mol)
CC(=O)NCOCC(F)F         15.8
N[C@@H](CCC(=O)O)C(F)F  0.0
CO/C(CC(F)F)=N/CO       32.3
OC[C@@H]1OCCN1C(F)F     31.8
CC[C@@H](NC(F)F)C(=O)O  0.3

C7H9NOS (±0.2 kcal/mol)

isomer                      enthalpy above the lowest of these (kcal/mol)
CS[C@]1(C=O)C[C@@H](C#N)C1  0.0
CS[C@]1(C=O)C[C@H](C#N)C1   0.0

C13H15FN4O2S (±0.3 kcal/mol)

isomer                                     enthalpy above the lowest of these (kcal/mol)
OC[C@@H]1Cc2cnnc(CSc3ncco3)c2N[C@H](F)C1   3.7
OC[C@@H]1Cc2cnnc(CSc3ncco3)c2N[C@@H](F)C1  0.0

C7H10N2OS (±0.5 kcal/mol)

isomer                   enthalpy above the lowest of these (kcal/mol)
NC(=O)C[C@@H](N)c1cccs1  0.0
CC(=O)[C@@H](CN)c1cnsc1  17.3
C1CCc2nsnc2COC1          21.8
CNc1cscc1NC(C)=O         8.5
CCOc1cncnc1SC            22.4
CCc1nccc([S@@](C)=O)n1   28.5
C#CNC(=O)[C@@H]1CCNCS1   53.9
N=C(CN)OCc1cccs1         24.9

C8H14N6O2S (±0.7 kcal/mol)

isomer                                enthalpy above the lowest of these (kcal/mol)
CNc1nnnc(SCC[N+](=O)[O-])c1N(C)C      83.8
CC(=O)[C@@H]1C[C@@H](N)OCN1CNc1nnsn1  0.0